Deprotonation enthalpies (computed, isolated molecules, 298.15 K, from a machine-learned potential, ±0.6 kcal/mol)

COC(=O)C1CCN(C(C)=O)C(=O)C1

ion formed: atom, deprotonation enthalpy (kcal/mol)
- COC(=O)C1[CH-]C(=O)N(C(C)=O)CC1: C, 354.1
- COC(=O)[C-]1CCN(C(C)=O)C(=O)C1: C, 358.5
- [CH2-]C(=O)N1CCC(C(=O)OC)CC1=O: C, 364.8

COC(=O)C1CCN(C(F)(F)F)C(=O)C1

- COC(=O)C1[CH-]C(=O)N(C(F)(F)F)CC1: C, 355.6
- COC(=O)[C-]1CCN(C(F)(F)F)C(=O)C1: C, 356.2

COC(=O)C1CCN(C(N)=O)C(=O)C1

- COC(=O)C1[CH-]C(=O)N(C(N)=O)CC1: C, 353.0
- COC(=O)[C-]1CCN(C(N)=O)C(=O)C1: C, 358.7
- COC(=O)C1CCN(C([NH-])=O)C(=O)C1: N, 359.2

COC(=O)C1CCN(CN)C(=O)C1

- COC(=O)[C-]1CCN(CN)C(=O)C1: C, 360.8
- COC(=O)C1[CH-]C(=O)N(CN)CC1: C, 365.9
- COC(=O)C1CCN(C[NH-])C(=O)C1: N, 381.4

COC(=O)C1CCN(Cl)C(=O)C1

- COC(=O)[C-]1CCN(Cl)C(=O)C1: C, 357.3
- COC(=O)C1[CH-]C(=O)N(Cl)CC1: C, 359.6

COC(=O)C1CCN(N)C(=O)C1

- COC(=O)[C-]1CCN(N)C(=O)C1: C, 361.7
- COC(=O)C1[CH-]C(=O)N(N)CC1: C, 365.9
- COC(=O)C1CCN([NH-])C(=O)C1: N, 373.5

COC(=O)C1CCN(NC(C)=O)C(=O)C1

- COC(=O)C1CCN([N-]C(C)=O)C(=O)C1: N, 346.2
- COC(=O)C1[CH-]C(=O)N(NC(C)=O)CC1: C, 358.4
- COC(=O)[C-]1CCN(NC(C)=O)C(=O)C1: C, 360.3
- [CH2-]C(=O)NN1CCC(C(=O)OC)CC1=O: C, 365.1

COC(=O)C1CCN(O)C(=O)C1

- COC(=O)[C-]1CCN(O)C(=O)C1: C, 358.3
- COC(=O)C1CCN([O-])C(=O)C1: O, 358.7
- COC(=O)C1[CH-]C(=O)N(O)CC1: C, 360.2

COC(=O)C1CCN(OC(C)=O)C(=O)C1

- COC(=O)C1[CH-]C(=O)N(OC(C)=O)CC1: C, 357.0
- COC(=O)[C-]1CCN(OC(C)=O)C(=O)C1: C, 359.9
- [CH2-]C(=O)ON1CCC(C(=O)OC)CC1=O: C, 361.2

COC(=O)C1CCN(S(C)(=O)=O)C(=O)C1

- COC(=O)C1[CH-]C(=O)N(S(C)(=O)=O)CC1: C, 351.0
- COC(=O)[C-]1CCN(S(C)(=O)=O)C(=O)C1: C, 356.6
- [CH2-]S(=O)(=O)N1CCC(C(=O)OC)CC1=O: C, 359.1

COC(=O)C1CCN(S)C(=O)C1

- COC(=O)C1CCN([S-])C(=O)C1: S, 340.1
- COC(=O)[C-]1CCN(S)C(=O)C1: C, 358.8

COC(=O)N1CCC(C#N)CC1=O

- COC(=O)N1CCC(C#N)[CH-]C1=O: C, 350.4
- COC(=O)N1CC[C-](C#N)CC1=O: C, 360.5